# Conformers of C[Si](C)(C)C(O)(O)CCCl, calculated (gas phase, atoms numbered as in the SMILES, hydrogens last, ±0.4 kJ/mol)

| conformer | shape | energy above the lowest (kJ/mol) |
| --- | --- | --- |
| 1 | C1-Si2-C5-O6 -179°; Si2-C5-O6-H20 -170°; Si2-C5-O7-H21 -64°; Si2-C5-C8-C9 -168°; C5-C8-C9-Cl10 -69° | 0.0 |
| 2 | C1-Si2-C5-O6 77°; Si2-C5-O6-H20 54°; Si2-C5-O7-H21 -174°; Si2-C5-C8-C9 -60°; C5-C8-C9-Cl10 -175° | 4.5 |
| 3 | C1-Si2-C5-O6 175°; Si2-C5-O6-H20 173°; Si2-C5-O7-H21 -55°; Si2-C5-C8-C9 -178°; C5-C8-C9-Cl10 -178° | 5.6 |
| 4 | C1-Si2-C5-O6 -65°; Si2-C5-O6-H20 -178°; Si2-C5-O7-H21 -56°; Si2-C5-C8-C9 -76°; C5-C8-C9-Cl10 179° | 5.9 |
| 5 | C1-Si2-C5-O6 71°; Si2-C5-O6-H20 49°; Si2-C5-O7-H21 -167°; Si2-C5-C8-C9 -65°; C5-C8-C9-Cl10 91° | 7.3 |